Calculated bond dissociation enthalpy by substituent (isolated molecules, 298.15 K, ±0.02 eV)

substituent: molecule; product; bond dissociation enthalpy (eV)
- dimethylamino: CCC(=O)N(C)CN(C)C; CC[C]=O + C[N]CN(C)C; 3.920
- cyano: CCC(=O)N(C)CC#N; CC[C]=O + C[N]CC#N; 3.943
- vinyl: C=CCN(C)C(=O)CC; C=CC[N]C + CC[C]=O; 3.952
- trifluoromethyl: CCC(=O)N(C)CC(F)(F)F; CC[C]=O + C[N]CC(F)(F)F; 3.917
- mercapto: CCC(=O)N(C)CS; CC[C]=O + C[N]CS; 3.971
- chloro: CCC(=O)N(C)CCl; CC[C]=O + C[N]CCl; 3.990
- methoxycarbonyl: CCC(=O)N(C)CC(=O)OC; CC[C]=O + C[N]CC(=O)OC; 4.042
- methyl: CCC(=O)N(C)CC; CC[C]=O + CC[N]C; 3.893
- amino: CCC(=O)N(C)CN; CC[C]=O + C[N]CN; 3.901
- nitro: CCC(=O)N(C)C[N+](=O)[O-]; CC[C]=O + C[N]C[N+](=O)[O-]; 4.097
- acetamido: CCC(=O)N(C)CNC(C)=O; CC[C]=O + C[N]CNC(C)=O; 4.038
- aminomethyl: CCC(=O)N(C)CCN; CC[C]=O + C[N]CCN; 3.897
- benzyl: CCC(=O)N(C)CCc1ccccc1; CC[C]=O + C[N]CCc1ccccc1; 3.981
- cyclopropyl: CCC(=O)N(C)CC1CC1; CC[C]=O + C[N]CC1CC1; 3.915
- ethynyl: C#CCN(C)C(=O)CC; C#CC[N]C + CC[C]=O; 3.944
- methylthio: CCC(=O)N(C)CSC; CC[C]=O + C[N]CSC; 3.952
- bromo: CCC(=O)N(C)CBr; CC[C]=O + C[N]CBr; 4.006
- formyl: CCC(=O)N(C)CC=O; CC[C]=O + C[N]CC=O; 3.953
- fluoro: CCC(=O)N(C)CF; CC[C]=O + C[N]CF; 3.981
- ethyl: CCCN(C)C(=O)CC; CCC[N]C + CC[C]=O; 3.899

- vinyl: C=CC1CC(=O)N(C(C)=O)C1; C=C[C]1CC(=O)N(C(C)=O)C1 + [H]; 3.607
- H: CC(=O)N1CCCC1=O; CC(=O)N1C[CH]CC1=O + [H]; 4.258
- trifluoromethyl: CC(=O)N1CC(C(F)(F)F)CC1=O; CC(=O)N1C[C](C(F)(F)F)CC1=O + [H]; 4.306
- hydroxy: CC(=O)N1CC(O)CC1=O; CC(=O)N1C[C](O)CC1=O + [H]; 4.150
- phenyl: CC(=O)N1CC(c2ccccc2)CC1=O; CC(=O)N1C[C](c2ccccc2)CC1=O + [H]; 3.675
- cyano: CC(=O)N1CC(C#N)CC1=O; CC(=O)N1C[C](C#N)CC1=O + [H]; 3.895
- benzyl: CC(=O)N1CC(Cc2ccccc2)CC1=O; CC(=O)N1C[C](Cc2ccccc2)CC1=O + [H]; 4.183
- hydroxymethyl: CC(=O)N1CC(CO)CC1=O; CC(=O)N1C[C](CO)CC1=O + [H]; 4.248
- methylsulfonyl: CC(=O)N1CC(S(C)(=O)=O)CC1=O; CC(=O)N1C[C](S(C)(=O)=O)CC1=O + [H]; 4.251
- ethynyl: C#CC1CC(=O)N(C(C)=O)C1; C#C[C]1CC(=O)N(C(C)=O)C1 + [H]; 3.751
- amino: CC(=O)N1CC(N)CC1=O; CC(=O)N1C[C](N)CC1=O + [H]; 3.974
- tert-butyl: CC(=O)N1CC(C(C)(C)C)CC1=O; CC(=O)N1C[C](C(C)(C)C)CC1=O + [H]; 4.160
- aminomethyl: CC(=O)N1CC(CN)CC1=O; CC(=O)N1C[C](CN)CC1=O + [H]; 4.213
- nitro: CC(=O)N1CC([N+](=O)[O-])CC1=O; CC(=O)N1C[C]([N+](=O)[O-])CC1=O + [H]; 4.098
- acetyl: CC(=O)C1CC(=O)N(C(C)=O)C1; CC(=O)[C]1CC(=O)N(C(C)=O)C1 + [H]; 3.846
- dimethylamino: CC(=O)N1CC(N(C)C)CC1=O; CC(=O)N1C[C](N(C)C)CC1=O + [H]; 3.946
- chloro: CC(=O)N1CC(Cl)CC1=O; CC(=O)N1C[C](Cl)CC1=O + [H]; 4.185
- formyl: CC(=O)N1CC(C=O)CC1=O; CC(=O)N1C[C](C=O)CC1=O + [H]; 3.822
- cyclopropyl: CC(=O)N1CC(C2CC2)CC1=O; CC(=O)N1C[C](C2CC2)CC1=O + [H]; 4.116
- carbamoyl: CC(=O)N1CC(C(N)=O)CC1=O; CC(=O)N1C[C](C(N)=O)CC1=O + [H]; 3.989

- ethynyl: C#CCC(=S)C#C; C#C[CH2] + C#C[C]=S; 2.794
- aminomethyl: C#CC(=S)CCN; C#C[C]=S + [CH2]CN; 3.424
- methoxycarbonyl: C#CC(=S)CC(=O)OC; C#C[C]=S + [CH2]C(=O)OC; 3.103
- methylthio: C#CC(=S)CSC; C#C[C]=S + [CH2]SC; 3.068
- H: C#CC(C)=S; C#C[C]=S + [CH3]; 3.407
- 4-chlorophenyl: C#CC(=S)Cc1ccc(Cl)cc1; C#C[C]=S + [CH2]c1ccc(Cl)cc1; 2.837
- chloromethyl: C#CC(=S)CCCl; C#C[C]=S + [CH2]CCl; 3.324
- trifluoromethoxy: C#CC(=S)COC(F)(F)F; C#C[C]=S + [CH2]OC(F)(F)F; 3.243